# Bond lengths and angles, calculated (isolated molecules, atoms numbered as in the SMILES, hydrogens last)

## CO[C@H](CC=O)CCCO

bond: length (Å)
C1-O2: 1.414
O2-C3: 1.426
C3-C4: 1.527
C4-C5: 1.506
C5=O6: 1.207
C3-C7: 1.522
C7-C8: 1.530
C8-C9: 1.525
C9-O10: 1.413

angle: value (degrees)
C1-O2-C3: 114.4
O2-C3-C4: 111.7
O2-C3-C7: 107.1
C4-C3-C7: 112.8
C3-C4-C5: 115.7
C4-C5-O6: 124.9
C3-C7-C8: 117.0
C7-C8-C9: 115.2
C8-C9-O10: 112.9

## CO[C@H](CC=O)COC(C)=O

bond: length (Å)
C1-O2: 1.416
O2-C3: 1.413
C3-C4: 1.516
C4-C5: 1.499
C5=O6: 1.208
C3-C7: 1.521
C7-O8: 1.433
O8-C9: 1.349
C9-C10: 1.498
C9=O11: 1.203

angle: value (degrees)
C1-O2-C3: 113.5
O2-C3-C4: 105.9
O2-C3-C7: 112.0
C4-C3-C7: 112.3
C3-C4-C5: 114.6
C4-C5-O6: 124.7
C3-C7-O8: 109.7
C7-O8-C9: 116.7
O8-C9-C10: 110.5
O8-C9-O11: 124.3
C10-C9-O11: 125.2

## CO[C@H](CC=O)CP(C)C

bond: length (Å)
C1-O2: 1.411
O2-C3: 1.421
C3-C4: 1.514
C4-C5: 1.505
C5=O6: 1.207
C3-C7: 1.526
C7-P8: 1.851
P8-C9: 1.838
P8-C10: 1.835

angle: value (degrees)
C1-O2-C3: 112.9
O2-C3-C4: 105.8
O2-C3-C7: 111.6
C4-C3-C7: 113.3
C3-C4-C5: 112.5
C4-C5-O6: 124.4
C3-C7-P8: 114.7
C7-P8-C9: 97.5
C7-P8-C10: 100.6
C9-P8-C10: 98.7

## CO[C@H](CC=O)CS(C)(=O)=O

bond: length (Å)
C1-O2: 1.416
O2-C3: 1.419
C3-C4: 1.523
C4-C5: 1.503
C5=O6: 1.207
C3-C7: 1.515
C7-S8: 1.786
S8-C9: 1.765
S8=O10: 1.434
S8=O11: 1.436

angle: value (degrees)
C1-O2-C3: 112.5
O2-C3-C4: 109.5
O2-C3-C7: 107.9
C4-C3-C7: 111.9
C3-C4-C5: 115.0
C4-C5-O6: 124.3
C3-C7-S8: 112.8
C7-S8-C9: 105.2
C7-S8-O10: 107.0
C7-S8-O11: 107.9
C9-S8-O10: 107.5
C9-S8-O11: 108.2
O10-S8-O11: 120.1